Bond lengths and angles (computed, isolated molecules, atoms numbered as in the SMILES, hydrogens last)

**CP(C)CC(O)(O)C#N**

| bond | length (Å) |
| --- | --- |
| C1-P2 | 1.830 |
| P2-C3 | 1.833 |
| P2-C4 | 1.852 |
| C4-C5 | 1.524 |
| C5-O6 | 1.404 |
| C5-O7 | 1.394 |
| C5-C8 | 1.488 |
| C8#N9 | 1.155 |

| angle | value (degrees) |
| --- | --- |
| C1-P2-C3 | 100.1 |
| C1-P2-C4 | 101.1 |
| C3-P2-C4 | 98.2 |
| P2-C4-C5 | 111.0 |
| C4-C5-O6 | 106.8 |
| C4-C5-O7 | 112.7 |
| C4-C5-C8 | 110.2 |
| O6-C5-O7 | 111.7 |
| O6-C5-C8 | 109.8 |
| O7-C5-C8 | 105.6 |
| C5-C8-N9 | 177.2 |

**CS(=O)(=O)[C@@](O)(C#N)CC(F)(F)F**

| bond | length (Å) |
| --- | --- |
| C1-S2 | 1.759 |
| S2=O3 | 1.436 |
| S2=O4 | 1.429 |
| S2-C5 | 1.848 |
| C5-O6 | 1.394 |
| C5-C7 | 1.466 |
| C7#N8 | 1.155 |
| C5-C9 | 1.532 |
| C9-C10 | 1.512 |
| C10-F11 | 1.335 |
| C10-F12 | 1.336 |
| C10-F13 | 1.333 |

| angle | value (degrees) |
| --- | --- |
| C1-S2-O3 | 109.0 |
| C1-S2-O4 | 110.1 |
| C1-S2-C5 | 104.0 |
| O3-S2-O4 | 120.8 |
| O3-S2-C5 | 103.1 |
| O4-S2-C5 | 108.5 |
| S2-C5-O6 | 107.8 |
| S2-C5-C7 | 108.1 |
| S2-C5-C9 | 105.0 |
| O6-C5-C7 | 108.1 |
| O6-C5-C9 | 115.0 |
| C7-C5-C9 | 112.5 |
| C5-C7-N8 | 175.9 |
| C5-C9-C10 | 113.6 |

**CS(=O)(=O)[C@@](O)(C#N)C[C@@H]1CO1**

| bond | length (Å) |
| --- | --- |
| C1-S2 | 1.761 |
| S2=O3 | 1.433 |
| S2=O4 | 1.433 |
| S2-C5 | 1.845 |
| C5-O6 | 1.391 |
| C5-C7 | 1.471 |
| C7#N8 | 1.156 |
| C5-C9 | 1.537 |
| C9-C10 | 1.507 |
| C10-C11 | 1.461 |
| C11-O12 | 1.433 |
| O12-C10 | 1.441 |

| angle | value (degrees) |
| --- | --- |
| C1-S2-O3 | 110.0 |
| C1-S2-O4 | 108.7 |
| C1-S2-C5 | 103.1 |
| O3-S2-O4 | 120.3 |
| O3-S2-C5 | 107.2 |
| O4-S2-C5 | 106.2 |
| S2-C5-O6 | 109.2 |
| S2-C5-C7 | 107.0 |
| S2-C5-C9 | 108.8 |
| O6-C5-C7 | 108.3 |
| O6-C5-C9 | 113.9 |
| C7-C5-C9 | 109.4 |
| C5-C7-N8 | 179.2 |
| C5-C9-C10 | 113.4 |